Computed conformers of COC/C(=N/CO)OC (gas phase, atoms numbered as in the SMILES, hydrogens last, machine-learned potential, ±0.4 kJ/mol)

| conformer | shape | ΔE (kJ/mol) |
| --- | --- | --- |
| 1 | C1-O2-C3-C4 67°; O2-C3-C4-N5 -115°; C4-N5-C6-O7 -174°; N5-C6-O7-H17 -31°; C3-C4-O8-C9 13° | 0.0 |
| 2 | C1-O2-C3-C4 -68°; O2-C3-C4-N5 116°; C4-N5-C6-O7 61°; N5-C6-O7-H17 -66°; C3-C4-O8-C9 -16° | 1.8 |
| 3 | C1-O2-C3-C4 -67°; O2-C3-C4-N5 117°; C4-N5-C6-O7 -55°; N5-C6-O7-H17 64°; C3-C4-O8-C9 -15° | 3.2 |
| 4 | C1-O2-C3-C4 178°; O2-C3-C4-N5 -116°; C4-N5-C6-O7 168°; N5-C6-O7-H17 37°; C3-C4-O8-C9 11° | 4.4 |
| 5 | C1-O2-C3-C4 76°; O2-C3-C4-N5 0°; C4-N5-C6-O7 173°; N5-C6-O7-H17 37°; C3-C4-O8-C9 -2° | 12.0 |